**Bond dissociation enthalpies (computed, isolated molecules, 298.15 K, some bonds left out, ±0.02 eV)**

**O=[N+]([O-])C=CC(O)c1cccs1**

bond,radicals formed,bond dissociation enthalpy (eV)
C-H,O=[N+]([O-])C=C[C](O)c1cccs1 + [H],2.852
C-O,O=[N+]([O-])C=C[CH]c1cccs1 + [OH],2.987
C-N,O=[N+][O-] + [CH]=CC(O)c1cccs1,3.153
C-C,O=[N+]([O-])C=C[CH]O + [c]1cccs1,3.517
C-C,[CH]=C[N+](=O)[O-] + O[CH]c1cccs1,3.817
O-H,[O]C(C=C[N+](=O)[O-])c1cccs1 + [H],4.689
C-H,O=[N+]([O-])C=[C]C(O)c1cccs1 + [H],4.849
C-H,O=[N+]([O-])C=CC(O)c1[c]ccs1 + [H],5.018
C-H,O=[N+]([O-])C=CC(O)c1c[c]cs1 + [H],5.025
C-H,O=[N+]([O-])C=CC(O)c1cc[c]s1 + [H],5.107
C-H,O=[N+]([O-])[C]=CC(O)c1cccs1 + [H],5.115

**O=[N+]([O-])c1ccc(C(O)C=CC2CCC2)cc1**

bond,radicals formed,bond dissociation enthalpy (eV)
C-H,O=[N+]([O-])c1ccc([C](O)C=CC2CCC2)cc1 + [H],3.148
C-O,O=[N+]([O-])c1ccc([CH]C=CC2CCC2)cc1 + [OH],3.296
C-C,O=[N+]([O-])c1ccc([CH]O)cc1 + [CH]=CC1CCC1,3.675
C-C,O=[N+]([O-])c1cc[c]cc1 + O[CH]C=CC1CCC1,3.697
C-H,O=[N+]([O-])c1ccc(C(O)C=C[C]2CCC2)cc1 + [H],3.726
C-H,O=[N+]([O-])c1ccc(C(O)C=CC2C[CH]C2)cc1 + [H],4.354
C-H,O=[N+]([O-])c1ccc(C(O)C=CC2[CH]CC2)cc1 + [H],4.367
C-C,[CH]=CC(O)c1ccc([N+](=O)[O-])cc1 + [CH]1CCC1,4.478
O-H,[O]C(C=CC1CCC1)c1ccc([N+](=O)[O-])cc1 + [H],4.650
C-H,O=[N+]([O-])c1ccc(C(O)C=[C]C2CCC2)cc1 + [H],4.707
C-H,O=[N+]([O-])c1ccc(C(O)[C]=CC2CCC2)cc1 + [H],4.807
C-H,O=[N+]([O-])c1c[c]c(C(O)C=CC2CCC2)cc1 + [H],4.923
C-H,O=[N+]([O-])c1[c]cc(C(O)C=CC2CCC2)cc1 + [H],4.996

**OB(O)C=CC(O)CCl**

bond,radicals formed,bond dissociation enthalpy (eV)
C-C,O[CH]C=CB(O)O + [CH2]Cl,2.968
C-H,OB(O)C=C[C](O)CCl + [H],3.340
C-O,OB(O)C=C[CH]CCl + [OH],3.451
C-Cl,[CH2]C(O)C=CB(O)O + [Cl],3.672
C-C,[CH]=CB(O)O + O[CH]CCl,4.065
C-H,OB(O)C=CC(O)[CH]Cl + [H],4.293
C-H,OB(O)C=[C]C(O)CCl + [H],4.519
C-H,OB(O)[C]=CC(O)CCl + [H],4.523
O-H,[O]C(C=CB(O)O)CCl + [H],4.617
O-H,[O]B(O)C=CC(O)CCl + [H],5.025
C-B,O[B]O + [CH]=CC(O)CCl,5.032
B-O,[OH] + O[B]C=CC(O)CCl,6.414

**OC(C=CC(F)F)c1cccs1**

bond,radicals formed,bond dissociation enthalpy (eV)
C-O,[OH] + FC(F)C=C[CH]c1cccs1,3.091
C-H,O[C](C=CC(F)F)c1cccs1 + [H],3.268
C-C,O[CH]c1cccs1 + [CH]=CC(F)F,3.717
C-C,O[CH]C=CC(F)F + [c]1cccs1,3.850
C-H,OC(C=C[C](F)F)c1cccs1 + [H],3.937
C-F,OC(C=C[CH]F)c1cccs1 + [F],4.566
C-C,[CH]=CC(O)c1cccs1 + F[CH]F,4.605
O-H,[O]C(C=CC(F)F)c1cccs1 + [H],4.666
C-H,OC([C]=CC(F)F)c1cccs1 + [H],4.805
C-H,OC(C=[C]C(F)F)c1cccs1 + [H],4.900
C-H,OC(C=CC(F)F)c1[c]ccs1 + [H],5.009
C-H,OC(C=CC(F)F)c1c[c]cs1 + [H],5.017
C-H,OC(C=CC(F)F)c1cc[c]s1 + [H],5.098

**OC(C=CC1CC1)c1cccs1**

bond,radicals formed,bond dissociation enthalpy (eV)
C-O,[OH] + [CH](C=CC1CC1)c1cccs1,3.069
C-H,O[C](C=CC1CC1)c1cccs1 + [H],3.260
C-C,O[CH]c1cccs1 + [CH]=CC1CC1,3.662
C-C,O[CH]C=CC1CC1 + [c]1cccs1,3.879
C-H,OC(C=C[C]1CC1)c1cccs1 + [H],4.135
O-H,[O]C(C=CC1CC1)c1cccs1 + [H],4.583
C-H,OC(C=[C]C1CC1)c1cccs1 + [H],4.692
C-H,OC(C=CC1[CH]C1)c1cccs1 + [H],4.712
C-H,OC([C]=CC1CC1)c1cccs1 + [H],4.777
C-C,[CH]=CC(O)c1cccs1 + [CH]1CC1,4.828
C-H,OC(C=CC1CC1)c1c[c]cs1 + [H],4.997
C-H,OC(C=CC1CC1)c1[c]ccs1 + [H],5.013
C-H,OC(C=CC1CC1)c1cc[c]s1 + [H],5.091

**OC(C=CC1CO1)C1CCC1**

bond,radicals formed,bond dissociation enthalpy (eV)
C-C,O[CH]C=CC1CO1 + [CH]1CCC1,2.986
C-H,O[C](C=CC1CO1)C1CCC1 + [H],3.413
C-O,[OH] + [CH](C=CC1CO1)C1CCC1,3.466
C-H,OC(C=C[C]1CO1)C1CCC1 + [H],4.039
C-C,O[CH]C1CCC1 + [CH]=CC1CO1,4.245
C-H,OC(C=CC1CO1)[C]1CCC1 + [H],4.309
C-H,OC(C=CC1CO1)C1C[CH]C1 + [H],4.334
C-H,OC(C=CC1CO1)C1[CH]CC1 + [H],4.357
C-H,OC(C=CC1[CH]O1)C1CCC1 + [H],4.498
O-H,[O]C(C=CC1CO1)C1CCC1 + [H],4.606
C-C,[CH]=CC(O)C1CCC1 + [CH]1CO1,4.691
C-H,OC([C]=CC1CO1)C1CCC1 + [H],4.722
C-H,OC(C=[C]C1CO1)C1CCC1 + [H],4.759

**OC(C=CCF)CCl**

bond,radicals formed,bond dissociation enthalpy (eV)
C-C,O[CH]C=CCF + [CH2]Cl,3.126
C-H,O[C](C=CCF)CCl + [H],3.540
C-O,[OH] + FCC=C[CH]CCl,3.621
C-H,OC(C=C[CH]F)CCl + [H],3.663
C-Cl,[CH2]C(O)C=CCF + [Cl],3.770
C-C,O[CH]CCl + [CH]=CCF,4.233
C-F,[CH2]C=CC(O)CCl + [F],4.242
C-H,OC([CH]Cl)C=CCF + [H],4.323
C-C,[CH]=CC(O)CCl + [CH2]F,4.480
O-H,[O]C(C=CCF)CCl + [H],4.738
C-H,OC([C]=CCF)CCl + [H],4.828
C-H,OC(C=[C]CF)CCl + [H],4.832

**OC(C=CCc1ccccc1)CF**

bond,radicals formed,bond dissociation enthalpy (eV)
C-C,O[CH]C=CCc1ccccc1 + [CH2]F,3.278
C-H,O[C](C=CCc1ccccc1)CF + [H],3.517
C-H,OC(C=C[CH]c1ccccc1)CF + [H],3.560
C-O,[OH] + FC[CH]C=CCc1ccccc1,3.624
C-C,[CH2]C=CC(O)CF + [c]1ccccc1,3.850
C-C,[CH]=CC(O)CF + [CH2]c1ccccc1,3.905
C-C,O[CH]CF + [CH]=CCc1ccccc1,4.271
C-H,OC([CH]F)C=CCc1ccccc1 + [H],4.399
O-H,[O]C(C=CCc1ccccc1)CF + [H],4.730
C-H,OC(C=[C]Cc1ccccc1)CF + [H],4.759
C-H,OC([C]=CCc1ccccc1)CF + [H],4.827
C-H,OC(C=CCc1c[c]ccc1)CF + [H],4.880
C-H,OC(C=CCc1[c]cccc1)CF + [H],4.888
C-H,OC(C=CCc1cc[c]cc1)CF + [H],4.895
C-F,[CH2]C(O)C=CCc1ccccc1 + [F],4.960